# Calculated effects of one substituent (isolated molecules, 298.15 K, machine-learned potential, ±0.4 kcal/mol)

## Bond dissociation enthalpy

| substituent | molecule | product | bond dissociation enthalpy (kcal/mol) |
| --- | --- | --- | --- |
| bromo | NC(CBr)CCO | [NH2] + OCC[CH]CBr | 84.4 |
| nitro | NC(CCO)C[N+](=O)[O-] | [NH2] + O=[N+]([O-])C[CH]CCO | 85.3 |
| methoxy | COCC(N)CCO | COC[CH]CCO + [NH2] | 86.8 |
| chloro | NC(CCl)CCO | [NH2] + OCC[CH]CCl | 87.3 |
| hydroxy | NC(CO)CCO | [NH2] + OC[CH]CCO | 87.8 |
| ethynyl | C#CCC(N)CCO | C#CC[CH]CCO + [NH2] | 88.7 |
| H | CC(N)CCO | C[CH]CCO + [NH2] | 88.7 |
| cyclopropyl | NC(CCO)CC1CC1 | [NH2] + OCC[CH]CC1CC1 | 88.8 |

| substituent | molecule | product | bond dissociation enthalpy (kcal/mol) |
| --- | --- | --- | --- |
| dimethylphosphino | CP(C)c1ncccc1Br | CP(C)c1ncc[c]c1Br + [H] | 112.9 |
| isopropyl | CC(C)c1ncccc1Br | CC(C)c1ncc[c]c1Br + [H] | 113.0 |
| methyl | Cc1ncccc1Br | Cc1ncc[c]c1Br + [H] | 113.2 |
| vinyl | C=Cc1ncccc1Br | C=Cc1ncc[c]c1Br + [H] | 113.3 |
| bromo | Brc1cccnc1Br | Brc1[c]ccnc1Br + [H] | 113.4 |
| H | Brc1cccnc1 | Brc1[c]ccnc1 + [H] | 113.4 |
| methoxycarbonyl | COC(=O)c1ncccc1Br | COC(=O)c1ncc[c]c1Br + [H] | 113.6 |
| azidocarbonyl | [N-]=[N+]=NC(=O)c1ncccc1Br | [N-]=[N+]=NC(=O)c1ncc[c]c1Br + [H] | 113.7 |
| acetoxy | CC(=O)Oc1ncccc1Br | CC(=O)Oc1ncc[c]c1Br + [H] | 113.9 |
| trifluoromethyl | FC(F)(F)c1ncccc1Br | FC(F)(F)c1ncc[c]c1Br + [H] | 113.9 |
| fluoro | Fc1ncccc1Br | Fc1ncc[c]c1Br + [H] | 114.1 |
| phosphonooxy | O=P(O)(O)Oc1ncccc1Br | O=P(O)(O)Oc1ncc[c]c1Br + [H] | 114.2 |

## Deprotonation enthalpy

| substituent | molecule | product | deprotonation enthalpy (kcal/mol) |
| --- | --- | --- | --- |
| methylsulfonyl | CS(=O)(=O)c1cc(C(=O)O)[nH]n1 | CS(=O)(=O)c1cc(C(=O)O)[n-]n1 | 326.0 |
| carbamoyl | NC(=O)c1cc(C(=O)O)[nH]n1 | NC(=O)c1cc(C(=O)O)[n-]n1 | 332.5 |
| acetoxy | CC(=O)Oc1cc(C(=O)O)[nH]n1 | CC(=O)Oc1cc(C(=O)O)[n-]n1 | 334.6 |
| fluoro | O=C(O)c1cc(F)n[nH]1 | O=C(O)c1cc(F)n[n-]1 | 337.1 |
| mercapto | O=C(O)c1cc(S)n[nH]1 | O=C(O)c1cc(S)n[n-]1 | 337.2 |
| methylthio | CSc1cc(C(=O)O)[nH]n1 | CSc1cc(C(=O)O)[n-]n1 | 338.4 |
| vinyl | C=Cc1cc(C(=O)O)[nH]n1 | C=Cc1cc(C(=O)O)[n-]n1 | 340.2 |
| benzyl | O=C(O)c1cc(Cc2ccccc2)n[nH]1 | O=C(O)c1cc(Cc2ccccc2)n[n-]1 | 340.6 |
| hydroxy | O=C(O)c1cc(O)n[nH]1 | O=C(O)c1cc(O)n[n-]1 | 341.4 |
| methoxy | COc1cc(C(=O)O)[nH]n1 | COc1cc(C(=O)O)[n-]n1 | 343.0 |
| ethyl | CCc1cc(C(=O)O)[nH]n1 | CCc1cc(C(=O)O)[n-]n1 | 343.7 |
| amino | Nc1cc(C(=O)O)[nH]n1 | Nc1cc(C(=O)O)[n-]n1 | 344.7 |